# Conformers, calculated (gas phase, atoms numbered as in the SMILES, hydrogens last, from a machine-learned potential, ±0.1 kcal/mol)

## CN(C)[C@H]1CCCCO1

| conformer | shape | ΔE (kcal/mol) |
| --- | --- | --- |
| 1 | C1-N2-C4-C5 170°; N2 on C4 equatorial | 0.00 |
| 2 | C1-N2-C4-C5 56°; N2 on C4 axial | 1.48 |

## CCN1CC[C@H]2CCSC[C@]2(O)C1

| conformer | shape | ΔE (kcal/mol) |
| --- | --- | --- |
| 1 | C1-C2-N3-C4 -68°; C10-C11-O12-H30 -152°; C2 on N3 equatorial; C7 on C6 equatorial; C10 on C11 equatorial; O12 on C11 axial; C5 on C6 equatorial; O12 on C11 axial; C13 on C11 equatorial; hydrogen bond O12-H···N3 2.19 Å | 0.00 |
| 2 | C1-C2-N3-C4 -169°; C10-C11-O12-H30 -152°; C2 on N3 equatorial; C7 on C6 equatorial; C10 on C11 equatorial; O12 on C11 axial; C5 on C6 equatorial; O12 on C11 axial; C13 on C11 equatorial; hydrogen bond O12-H···N3 2.19 Å | 0.03 |
| 3 | C1-C2-N3-C4 -170°; C10-C11-O12-H30 40°; C2 on N3 equatorial; C7 on C6 equatorial; C10 on C11 equatorial; O12 on C11 axial; C5 on C6 equatorial; O12 on C11 axial; C13 on C11 equatorial | 0.77 |
| 4 | C1-C2-N3-C4 -67°; C10-C11-O12-H30 40°; C2 on N3 equatorial; C7 on C6 equatorial; C10 on C11 equatorial; O12 on C11 axial; C5 on C6 equatorial; O12 on C11 axial; C13 on C11 equatorial | 0.80 |
| 5 | C1-C2-N3-C4 64°; C10-C11-O12-H30 40°; C2 on N3 equatorial; C7 on C6 equatorial; C10 on C11 equatorial; O12 on C11 axial; C5 on C6 equatorial; O12 on C11 axial; C13 on C11 equatorial | 1.86 |

## CCN1CC[C@H]2CCSC[C@@]2(O)C1

| conformer | shape | ΔE (kcal/mol) |
| --- | --- | --- |
| 1 | C1-C2-N3-C4 -64°; C10-C11-O12-H30 154°; C2 on N3 equatorial; C7 on C6 axial; C10 on C11 equatorial; O12 on C11 axial; C5 on C6 equatorial; O12 on C11 equatorial; C13 on C11 axial; hydrogen bond O12-H···N3 2.15 Å | 0.00 |
| 2 | C1-C2-N3-C4 170°; C10-C11-O12-H30 -64°; C2 on N3 equatorial; C7 on C6 axial; C10 on C11 equatorial; O12 on C11 axial; C5 on C6 equatorial; O12 on C11 equatorial; C13 on C11 axial | 4.57 |
| 3 | C1-C2-N3-C4 68°; C10-C11-O12-H30 -62°; C2 on N3 equatorial; C7 on C6 axial; C10 on C11 equatorial; O12 on C11 axial; C5 on C6 equatorial; O12 on C11 equatorial; C13 on C11 axial | 4.57 |
| 4 | C1-C2-N3-C4 -170°; C10-C11-O12-H30 -18° | 5.11 |
| 5 | C1-C2-N3-C4 -70°; C10-C11-O12-H30 -17° | 5.20 |

## COC(=O)[C@H]1CCN(C(C)=O)C1

| conformer | shape | ΔE (kcal/mol) |
| --- | --- | --- |
| 1 | C1-O2-C3-O4 -2°; O2-C3-C5-C6 175°; C7-N8-C9-C10 -1° | 0.00 |
| 2 | C1-O2-C3-O4 1°; O2-C3-C5-C6 87°; C7-N8-C9-C10 178° | 0.42 |
| 3 | C1-O2-C3-O4 0°; O2-C3-C5-C6 59°; C7-N8-C9-C10 174° | 0.48 |
| 4 | C1-O2-C3-O4 -1°; O2-C3-C5-C6 166°; C7-N8-C9-C10 2° | 0.66 |
| 5 | C1-O2-C3-O4 0°; O2-C3-C5-C6 -174°; C7-N8-C9-C10 -179° | 0.75 |

## N#C[C@H]1CC[C@H](/C(F)=C\C2CCCC2)C1

| conformer | shape | ΔE (kcal/mol) |
| --- | --- | --- |
| 1 | C5-C6-C7-F8 -57°; C7-C9-C10-C11 123° | 0.00 |
| 2 | C5-C6-C7-F8 -57°; C7-C9-C10-C11 123° | 0.02 |
| 3 | C5-C6-C7-F8 -64°; C7-C9-C10-C11 121° | 0.33 |
| 4 | C5-C6-C7-F8 -58°; C7-C9-C10-C11 -124° | 1.03 |

## N#C[C@H]1CC[C@@H](/C(F)=C\C2CCCC2)C1

| conformer | shape | ΔE (kcal/mol) |
| --- | --- | --- |
| 1 | C5-C6-C7-F8 57°; C7-C9-C10-C11 122° | 0.00 |
| 2 | C5-C6-C7-F8 57°; C7-C9-C10-C11 123° | 0.05 |
| 3 | C5-C6-C7-F8 56°; C7-C9-C10-C11 121° | 0.12 |
| 4 | C5-C6-C7-F8 56°; C7-C9-C10-C11 122° | 0.45 |
| 5 | C5-C6-C7-F8 58°; C7-C9-C10-C11 -130° | 1.01 |